**Bonds broken and formed (calculated, gas phase, 298.15 K, bond dissociation enthalpies in kJ/mol, ±1.7 kJ/mol)**

methylcyclopropane (CC1CC1) + water (O) -> hydroxycyclopropane (OC1CC1) + methane (C); broken C-C in methylcyclopropane (CC1CC1) 412, O-H in water (O) 496; formed C-O in hydroxycyclopropane (OC1CC1) 430, C-H in methane (C) 438; ΔH 908 - 868 = 40 kJ/mol